**Conformers (computed, isolated molecules, atoms numbered as in the SMILES, hydrogens last, from a machine-learned potential, ±0.4 kJ/mol)**

**CS[C@]12C[C@H](C(C)C)CO[C@@]1(C=O)C[C@@H](C)N2**

conformer: shape | ΔE (kJ/mol)
- 1: C1-S2-C3-C4 -67°; C4-C5-C6-C7 58°; O10-C11-C12-O13 -3°; S2 on C3 equatorial; N17 on C3 axial; C6 on C5 equatorial; C12 on C11 axial; C14 on C11 equatorial | 0.0
- 2: C1-S2-C3-C4 42°; C4-C5-C6-C7 -179°; O10-C11-C12-O13 -9°; S2 on C3 equatorial; N17 on C3 axial; C6 on C5 equatorial; C12 on C11 axial; C14 on C11 equatorial | 6.8
- 3: C1-S2-C3-C4 41°; C4-C5-C6-C7 71°; O10-C11-C12-O13 -10°; S2 on C3 equatorial; N17 on C3 axial; C6 on C5 equatorial; C12 on C11 axial; C14 on C11 equatorial | 8.0
- 4: C1-S2-C3-C4 -147°; C4-C5-C6-C7 60°; O10-C11-C12-O13 -10°; S2 on C3 equatorial; N17 on C3 axial; C6 on C5 equatorial; C12 on C11 axial; C14 on C11 equatorial | 10.1

**N#CCC(=O)O/N=C/B(O)O**

- 1: C2-C3-C4-O5 -156°; C3-C4-O6-N7 179°; C4-O6-N7-C8 179°; N7-C8-B9-O10 0°; C8-B9-O10-H15 0° | 0.0
- 2: C2-C3-C4-O5 6°; C3-C4-O6-N7 -178°; C4-O6-N7-C8 -179°; N7-C8-B9-O10 180°; C8-B9-O10-H15 -180° | 1.0
- 3: C2-C3-C4-O5 115°; C3-C4-O6-N7 -6°; C4-O6-N7-C8 175°; N7-C8-B9-O10 -6°; C8-B9-O10-H15 178° | 22.9

**N#CCC(=O)O/N=C\B(O)O**

- 1: C2-C3-C4-O5 -178°; C3-C4-O6-N7 180°; C4-O6-N7-C8 -180°; N7-C8-B9-O10 179°; C8-B9-O10-H15 -180° | 0.0
- 2: C2-C3-C4-O5 -114°; C3-C4-O6-N7 4°; C4-O6-N7-C8 -175°; N7-C8-B9-O10 180°; C8-B9-O10-H15 -180° | 0.9
- 3: C2-C3-C4-O5 -175°; C3-C4-O6-N7 179°; C4-O6-N7-C8 180°; N7-C8-B9-O10 177°; C8-B9-O10-H15 0° | 16.0

**NS(=O)(=O)CC[C@H]1CC[C@H]2CCOCC[C@H]21**

- 1: H17-N1-S2-O3 -128°; N1-S2-C5-C6 -63°; S2-C5-C6-C7 -180°; C5-C6-C7-C8 69° | 0.0
- 2: H17-N1-S2-O3 -128°; N1-S2-C5-C6 180°; S2-C5-C6-C7 179°; C5-C6-C7-C8 68° | 0.3
- 3: H17-N1-S2-O3 -130°; N1-S2-C5-C6 63°; S2-C5-C6-C7 177°; C5-C6-C7-C8 -180° | 2.6
- 4: H17-N1-S2-O3 -131°; N1-S2-C5-C6 -80°; S2-C5-C6-C7 65°; C5-C6-C7-C8 59° | 3.0
- 5: H17-N1-S2-O3 -129°; N1-S2-C5-C6 64°; S2-C5-C6-C7 179°; C5-C6-C7-C8 65° | 3.6

**NS(=O)(=O)CC[C@H]1CC[C@@H]2CCOCC[C@H]21**

- 1: H17-N1-S2-O3 -4°; N1-S2-C5-C6 64°; S2-C5-C6-C7 178°; C5-C6-C7-C8 63° | 0.0
- 2: H17-N1-S2-O3 -4°; N1-S2-C5-C6 -179°; S2-C5-C6-C7 179°; C5-C6-C7-C8 63° | 1.0
- 3: H17-N1-S2-O3 -130°; N1-S2-C5-C6 -180°; S2-C5-C6-C7 179°; C5-C6-C7-C8 72° | 1.1
- 4: H17-N1-S2-O3 -131°; N1-S2-C5-C6 64°; S2-C5-C6-C7 178°; C5-C6-C7-C8 60° | 1.5
- 5: H17-N1-S2-O3 -129°; N1-S2-C5-C6 54°; S2-C5-C6-C7 68°; C5-C6-C7-C8 57° | 4.5

**NS(=O)(=O)CC[C@H]1CC[C@@H]2CCOCC[C@@H]21**

- 1: H17-N1-S2-O3 127°; N1-S2-C5-C6 64°; S2-C5-C6-C7 179°; C5-C6-C7-C8 63° | 0.0
- 2: H17-N1-S2-O3 -127°; N1-S2-C5-C6 -64°; S2-C5-C6-C7 178°; C5-C6-C7-C8 63° | 0.1
- 3: H17-N1-S2-O3 129°; N1-S2-C5-C6 -179°; S2-C5-C6-C7 -179°; C5-C6-C7-C8 66° | 0.3
- 4: H17-N1-S2-O3 134°; N1-S2-C5-C6 168°; S2-C5-C6-C7 63°; C5-C6-C7-C8 58° | 1.1
- 5: H17-N1-S2-O3 -3°; N1-S2-C5-C6 -79°; S2-C5-C6-C7 68°; C5-C6-C7-C8 60° | 3.7